Tautomeric equilibria, computed (isolated molecules, 298.15 K, ±1.7 kJ/mol):

tautomer A	tautomer B	ΔH (A to B) (kJ/mol)	ΔG (A to B) (kJ/mol)	B at equilibrium (%)
C=C(O)NC=C(O)NO	CC(=O)NCC(=O)NO	-199	-200	>99
CC(=O)NC=C(O)NO	CC(=O)NCC(=O)NO	-84	-86	>99
CC(O)=NCC(O)=NO	CC(=O)NCC(=O)NO	-73	-73	>99
CC(O)=NC=C(O)NO	CC(=O)NCC(=O)NO	-130	-130	>99